Bond strengths (computed, isolated molecules, 298.15 K, some bonds left out, ±2 kJ/mol)

**NCC1CCC([N+](=O)[O-])CC1**

| bond | radicals formed | bond dissociation enthalpy (kJ/mol) |
| --- | --- | --- |
| C-N | amino radical ([NH2]) + [CH2]C1CCC([N+](=O)[O-])CC1 | 359.2 |
| C-C | [CH2]N + O=[N+]([O-])C1CC[CH]CC1 | 343.6 |
| N-H | [NH]CC1CCC([N+](=O)[O-])CC1 + hydrogen atom ([H]) | 415.8 |
| C-H | N[CH]C1CCC([N+](=O)[O-])CC1 + hydrogen atom ([H]) | 385.7 |
| C-H | NC[C]1CCC([N+](=O)[O-])CC1 + hydrogen atom ([H]) | 409.6 |
| C-H | NCC1[CH]CC([N+](=O)[O-])CC1 + hydrogen atom ([H]) | 417.5 |
| C-H | NCC1C[CH]C([N+](=O)[O-])CC1 + hydrogen atom ([H]) | 418.6 |
| C-N | NCC1CC[CH]CC1 + O=[N+][O-] | 266.1 |

**NCC1CCC(c2ccccc2)CC1**

| bond | radicals formed | bond dissociation enthalpy (kJ/mol) |
| --- | --- | --- |
| C-N | amino radical ([NH2]) + [CH2]C1CCC(c2ccccc2)CC1 | 357.3 |
| C-C | [CH2]N + [CH]1CCC(c2ccccc2)CC1 | 341.0 |
| C-C | NCC1CC[CH]CC1 + phenyl radical ([c]1ccccc1) | 426.8 |
| N-H | [NH]CC1CCC(c2ccccc2)CC1 + hydrogen atom ([H]) | 414.1 |
| C-H | N[CH]C1CCC(c2ccccc2)CC1 + hydrogen atom ([H]) | 385.3 |
| C-H | NC[C]1CCC(c2ccccc2)CC1 + hydrogen atom ([H]) | 408.0 |
| C-H | NCC1[CH]CC(c2ccccc2)CC1 + hydrogen atom ([H]) | 413.9 |
| C-H | NCC1C[CH]C(c2ccccc2)CC1 + hydrogen atom ([H]) | 413.3 |
| C-H | NCC1CC[C](c2ccccc2)CC1 + hydrogen atom ([H]) | 370.4 |
| C-H | NCC1CCC(c2[c]cccc2)CC1 + hydrogen atom ([H]) | 467.7 |
| C-H | NCC1CCC(c2c[c]ccc2)CC1 + hydrogen atom ([H]) | 470.0 |
| C-H | NCC1CCC(c2cc[c]cc2)CC1 + hydrogen atom ([H]) | 472.2 |